Deprotonation enthalpies, calculated (gas phase, 298.15 K, ±2 kJ/mol)

**C[Si](C)(C)C1NC(=O)NC1=O**

ion formed: atom | deprotonation enthalpy (kJ/mol)
C[Si](C)(C)C1NC(=O)[N-]C1=O: N | 1428
C[Si](C)(C)C1[N-]C(=O)NC1=O: N | 1443
C[Si](C)(C)[c-]1[nH]c(=O)[nH]c1=O: C | 1463

**C#Cc1ccc(C2CC2)nc1**

[C-]#Cc1ccc(C2CC2)nc1: C | 1540

**O=C(O)C=CCl**

O=C([O-])C=CCl: O | 1410